Bonds broken and formed (computed, gas phase, 298.15 K, bond dissociation enthalpies in kcal/mol, from a machine-learned potential, ±0.6 kcal/mol)

C#Cc1cc(OC(C)=O)cc(C(C)=O)c1 + O (water) → CC(=O)O (acetic acid) + C#Cc1cccc(OC(C)=O)c1: ΔH -5.9 kcal/mol
  broken: C-C in C#Cc1cc(OC(C)=O)cc(C(C)=O)c1 98.0, O-H in O (water) 118.6
  formed: C-O in CC(=O)O (acetic acid) 109.3, C-H in C#Cc1cccc(OC(C)=O)c1 113.2

Cc1cccc(S(C)(=O)=O)n1 + N (ammonia) → CS(=O)(=O)c1cccc(N)n1 + C (methane): ΔH -2.9 kcal/mol
  broken: C-C in Cc1cccc(S(C)(=O)=O)n1 101.7, N-H in N (ammonia) 107.2
  formed: C-N in CS(=O)(=O)c1cccc(N)n1 107.1, C-H in C (methane) 104.7